Calculated bond dissociation enthalpies (gas phase, 298.15 K, ±0.03 eV):

CSC(NC(=O)c1ccccc1)N(C)C

{"bond": "C-H", "radicals_formed": "CSC(NC(=O)c1cc[c]cc1)N(C)C + [H] (hydrogen atom)", "bond_dissociation_enthalpy_ev": 4.895}
{"bond": "C-H", "radicals_formed": "CSC(NC(=O)c1c[c]ccc1)N(C)C + [H] (hydrogen atom)", "bond_dissociation_enthalpy_ev": 4.890}
{"bond": "C-H", "radicals_formed": "CSC(NC(=O)c1[c]cccc1)N(C)C + [H] (hydrogen atom)", "bond_dissociation_enthalpy_ev": 4.814}
{"bond": "N-H", "radicals_formed": "CSC([N]C(=O)c1ccccc1)N(C)C + [H] (hydrogen atom)", "bond_dissociation_enthalpy_ev": 4.389}
{"bond": "C-C", "radicals_formed": "CSC(N[C]=O)N(C)C + [c]1ccccc1 (phenyl radical)", "bond_dissociation_enthalpy_ev": 4.383}
{"bond": "C-N", "radicals_formed": "CSC([NH])N(C)C + O=[C]c1ccccc1", "bond_dissociation_enthalpy_ev": 4.120}
{"bond": "C-H", "radicals_formed": "[CH2]SC(NC(=O)c1ccccc1)N(C)C + [H] (hydrogen atom)", "bond_dissociation_enthalpy_ev": 4.093}
{"bond": "C-H", "radicals_formed": "[CH2]N(C)C(NC(=O)c1ccccc1)SC + [H] (hydrogen atom)", "bond_dissociation_enthalpy_ev": 4.036}
{"bond": "C-H", "radicals_formed": "CS[C](NC(=O)c1ccccc1)N(C)C + [H] (hydrogen atom)", "bond_dissociation_enthalpy_ev": 3.882}
{"bond": "C-N", "radicals_formed": "CS[CH]N(C)C + [NH]C(=O)c1ccccc1", "bond_dissociation_enthalpy_ev": 3.735}
{"bond": "C-N", "radicals_formed": "C[N]C(NC(=O)c1ccccc1)SC + [CH3] (methyl radical)", "bond_dissociation_enthalpy_ev": 3.417}
{"bond": "C-S", "radicals_formed": "[CH3] (methyl radical) + CN(C)C([S])NC(=O)c1ccccc1", "bond_dissociation_enthalpy_ev": 3.199}
{"bond": "C-N", "radicals_formed": "CS[CH]NC(=O)c1ccccc1 + C[N]C", "bond_dissociation_enthalpy_ev": 3.154}
{"bond": "C-S", "radicals_formed": "C[S] + CN(C)[CH]NC(=O)c1ccccc1", "bond_dissociation_enthalpy_ev": 2.862}

CSC(NC(=O)c1ccccc1)OC(C)=O

{"bond": "C-H", "radicals_formed": "CSC(NC(=O)c1cc[c]cc1)OC(C)=O + [H] (hydrogen atom)", "bond_dissociation_enthalpy_ev": 4.894}
{"bond": "C-H", "radicals_formed": "CSC(NC(=O)c1c[c]ccc1)OC(C)=O + [H] (hydrogen atom)", "bond_dissociation_enthalpy_ev": 4.893}
{"bond": "C-H", "radicals_formed": "CSC(NC(=O)c1[c]cccc1)OC(C)=O + [H] (hydrogen atom)", "bond_dissociation_enthalpy_ev": 4.828}
{"bond": "N-H", "radicals_formed": "CSC([N]C(=O)c1ccccc1)OC(C)=O + [H] (hydrogen atom)", "bond_dissociation_enthalpy_ev": 4.519}
{"bond": "C-C", "radicals_formed": "CSC(N[C]=O)OC(C)=O + [c]1ccccc1 (phenyl radical)", "bond_dissociation_enthalpy_ev": 4.448}
{"bond": "C-H", "radicals_formed": "[CH2]C(=O)OC(NC(=O)c1ccccc1)SC + [H] (hydrogen atom)", "bond_dissociation_enthalpy_ev": 4.280}
{"bond": "C-H", "radicals_formed": "CS[C](NC(=O)c1ccccc1)OC(C)=O + [H] (hydrogen atom)", "bond_dissociation_enthalpy_ev": 4.136}
{"bond": "C-H", "radicals_formed": "[CH2]SC(NC(=O)c1ccccc1)OC(C)=O + [H] (hydrogen atom)", "bond_dissociation_enthalpy_ev": 4.109}
{"bond": "C-N", "radicals_formed": "CSC([NH])OC(C)=O + O=[C]c1ccccc1", "bond_dissociation_enthalpy_ev": 4.100}
{"bond": "C-C", "radicals_formed": "CSC(NC(=O)c1ccccc1)O[C]=O + [CH3] (methyl radical)", "bond_dissociation_enthalpy_ev": 4.068}
{"bond": "C-O", "radicals_formed": "CSC([O])NC(=O)c1ccccc1 + C[C]=O (acetyl radical)", "bond_dissociation_enthalpy_ev": 3.980}
{"bond": "C-N", "radicals_formed": "CS[CH]OC(C)=O + [NH]C(=O)c1ccccc1", "bond_dissociation_enthalpy_ev": 3.943}
{"bond": "C-O", "radicals_formed": "CS[CH]NC(=O)c1ccccc1 + CC([O])=O", "bond_dissociation_enthalpy_ev": 3.475}
{"bond": "C-S", "radicals_formed": "[CH3] (methyl radical) + CC(=O)OC([S])NC(=O)c1ccccc1", "bond_dissociation_enthalpy_ev": 3.207}
{"bond": "C-S", "radicals_formed": "C[S] + CC(=O)O[CH]NC(=O)c1ccccc1", "bond_dissociation_enthalpy_ev": 2.954}

CSC(NC(=O)c1ccccc1)SC

{"bond": "C-H", "radicals_formed": "CSC(NC(=O)c1c[c]ccc1)SC + [H] (hydrogen atom)", "bond_dissociation_enthalpy_ev": 4.899}
{"bond": "C-H", "radicals_formed": "CSC(NC(=O)c1cc[c]cc1)SC + [H] (hydrogen atom)", "bond_dissociation_enthalpy_ev": 4.897}
{"bond": "C-H", "radicals_formed": "CSC(NC(=O)c1[c]cccc1)SC + [H] (hydrogen atom)", "bond_dissociation_enthalpy_ev": 4.807}
{"bond": "N-H", "radicals_formed": "CSC([N]C(=O)c1ccccc1)SC + [H] (hydrogen atom)", "bond_dissociation_enthalpy_ev": 4.537}
{"bond": "C-C", "radicals_formed": "CSC(N[C]=O)SC + [c]1ccccc1 (phenyl radical)", "bond_dissociation_enthalpy_ev": 4.403}
{"bond": "C-N", "radicals_formed": "CSC([NH])SC + O=[C]c1ccccc1", "bond_dissociation_enthalpy_ev": 4.135}
{"bond": "C-H", "radicals_formed": "[CH2]SC(NC(=O)c1ccccc1)SC + [H] (hydrogen atom)", "bond_dissociation_enthalpy_ev": 4.112}
{"bond": "C-H", "radicals_formed": "CS[C](NC(=O)c1ccccc1)SC + [H] (hydrogen atom)", "bond_dissociation_enthalpy_ev": 3.899}
{"bond": "C-N", "radicals_formed": "CS[CH]SC + [NH]C(=O)c1ccccc1", "bond_dissociation_enthalpy_ev": 3.672}
{"bond": "C-S", "radicals_formed": "[CH3] (methyl radical) + CSC([S])NC(=O)c1ccccc1", "bond_dissociation_enthalpy_ev": 3.102}
{"bond": "C-S", "radicals_formed": "C[S] + CS[CH]NC(=O)c1ccccc1", "bond_dissociation_enthalpy_ev": 2.770}